**Calculated geometry and vibrations (isolated molecules, Å, at the energy minimum)**

O=C(Nc1c[nH]cn1)c1nccnn1, C7H6N6O:

20
O=C(Nc1c[nH]cn1)c1nccnn1
N -2.88 -0.85 -2.66
H -3.37 -1.49 -3.25
C 1.36 0.01 1.14
N -0.50 0.33 -0.33
C -3.15 0.47 -2.52
C 0.37 -0.58 0.15
H 3.67 1.57 3.52
H 3.83 -0.91 2.99
H -0.43 1.29 -0.01
H -1.39 -2.14 -1.76
N 1.25 1.31 1.40
C -1.50 0.04 -1.25
H -3.94 0.97 -3.05
N 2.25 -0.84 1.67
C 3.00 1.09 2.83
N -2.33 1.04 -1.67
C -1.81 -1.16 -1.85
C 3.08 -0.27 2.53
N 2.09 1.87 2.26
O 0.39 -1.75 -0.15

Frequencies (harmonic, cm-1): 42, 55, 96, 96, 152, 216, 314, 335, 365, 371, 445, 475, 518, 638, 642, 656, 701, 722, 731, 762, 788, 833, 834, 891, 917, 948, 999, 1009, 1031, 1070, 1086, 1112, 1146, 1178, 1188, 1246, 1280, 1335, 1369, 1384, 1451, 1481, 1514, 1576, 1588, 1593, 1629, 1758, 3182, 3211, 3272, 3321, 3598, 3686
Zero-point energy: 375.8 kJ/mol
Entropy at 298.15 K (vibrations below 60 cm^-1 counted as 60): 438.1 J/(mol K)
Rotational constants (GHz): 2.494, 0.339, 0.298

O=C(Nc1c[nH]nn1)[C@]12OCCC[C@H]1Nc1nc[nH]c12, C11H13N7O2:

33
O=C(Nc1c[nH]nn1)[C@]12OCCC[C@H]1Nc1nc[nH]c12
C -0.51 0.62 -1.58
H -0.09 -1.74 1.29
N 1.54 -3.56 2.02
N -0.91 2.05 -1.74
H -3.47 -1.04 -1.21
O 2.08 -0.25 -0.42
C -1.61 -0.33 -2.02
C 1.02 -0.51 0.12
N -0.26 3.97 -0.21
C 1.82 -2.51 1.20
N 0.83 -1.59 0.91
H -2.53 1.38 0.32
N 0.38 2.58 1.43
H -3.28 -0.10 0.94
H 0.45 4.70 1.67
H 0.75 2.28 2.32
H -1.80 -0.20 -3.09
C -0.37 2.67 -0.60
C -0.21 0.39 -0.05
H 3.73 -1.95 0.17
C -2.89 -0.12 -1.21
N 2.62 -4.28 2.15
O -1.29 -0.24 0.63
C 0.21 3.87 1.03
C 3.13 -2.57 0.80
N 3.58 -3.69 1.43
C -2.56 0.29 0.23
H -1.24 -1.35 -1.88
H -0.58 2.44 -2.61
H 4.49 -4.10 1.40
H 0.42 0.44 -2.11
C 0.03 1.80 0.35
H -3.50 0.66 -1.66

Frequencies (harmonic, cm-1): 12, 47, 70, 72, 83, 119, 155, 170, 208, 222, 291, 301, 325, 349, 362, 366, 423, 468, 507, 526, 538, 582, 609, 636, 660, 671, 683, 709, 718, 734, 755, 769, 786, 800, 822, 845, 872, 885, 929, 955, 958, 985, 996, 1028, 1044, 1053, 1069, 1080, 1094, 1105, 1130, 1132, 1138, 1179, 1226, 1248, 1264, 1272, 1276, 1309, 1313, 1329, 1341, 1355, 1365, 1378, 1383, 1387, 1412, 1450, 1469, 1485, 1486, 1501, 1520, 1541, 1574, 1636, 1652, 1742, 3044, 3048, 3061, 3072, 3092, 3111, 3129, 3264, 3325, 3555, 3607, 3673, 3682
Zero-point energy: 685.5 kJ/mol
Entropy at 298.15 K (vibrations below 60 cm^-1 counted as 60): 531.7 J/(mol K)
Rotational constants (GHz): 0.672, 0.219, 0.192

O=C(Nc1c[nH]nn1)[C@H]1CCCCCN1, C9H15N5O:

30
O=C(Nc1c[nH]nn1)[C@H]1CCCCCN1
N -1.33 0.61 -1.30
H 3.51 -1.22 2.38
O -2.22 0.65 0.78
C 2.93 -0.96 0.34
N -2.50 0.41 -3.36
H -0.04 -0.96 1.71
H -4.24 0.42 -0.57
N -4.51 0.28 -2.70
H 2.04 -2.06 1.96
H -0.36 0.49 2.60
H 3.64 -0.14 0.22
C -2.51 0.48 -2.00
N 1.17 0.65 -0.46
C 2.58 -1.12 1.82
H 0.95 -1.42 -0.41
H -5.50 0.20 -2.83
H 3.44 -1.86 0.00
C -3.81 0.40 -1.55
N -3.72 0.29 -3.78
H 1.92 1.32 -0.38
H -0.46 0.68 -1.81
C 0.32 0.05 1.87
H 2.07 -0.82 -1.61
C 1.74 -0.69 -0.58
C 0.18 0.87 0.58
C -1.24 0.69 0.05
C 1.75 0.01 2.42
H 0.24 1.93 0.85
H 2.25 0.97 2.26
H 1.70 -0.14 3.50

Frequencies (harmonic, cm-1): 33, 38, 74, 93, 107, 176, 222, 239, 263, 319, 338, 359, 363, 396, 479, 519, 523, 577, 609, 676, 683, 719, 742, 752, 763, 798, 830, 844, 861, 886, 914, 982, 989, 1002, 1010, 1044, 1058, 1061, 1070, 1111, 1132, 1135, 1188, 1202, 1218, 1238, 1257, 1273, 1291, 1302, 1318, 1330, 1355, 1369, 1383, 1390, 1393, 1398, 1410, 1478, 1483, 1491, 1495, 1499, 1510, 1513, 1565, 1637, 1735, 3009, 3014, 3021, 3033, 3036, 3045, 3063, 3071, 3075, 3081, 3109, 3325, 3558, 3566, 3675
Zero-point energy: 671.1 kJ/mol
Entropy at 298.15 K (vibrations below 60 cm^-1 counted as 60): 479.4 J/(mol K)
Rotational constants (GHz): 1.599, 0.285, 0.255

O=C(Nc1c[nH]nn1)[C@H]1CN[C@@H]2[C@H](C1)C[C@@H]2F, C10H14FN5O:

31
O=C(Nc1c[nH]nn1)[C@H]1CN[C@@H]2[C@H](C1)C[C@@H]2F
H 1.65 4.61 -4.29
H 2.08 1.85 0.01
H -0.69 -1.47 -0.69
N -1.05 -0.37 2.39
C 1.70 2.80 -1.76
C -0.95 -1.79 2.21
H -0.71 -2.24 3.18
H -0.98 1.48 1.47
H 1.13 0.22 1.07
H -1.85 0.28 0.50
C 0.27 0.08 0.40
N 2.79 3.60 -1.63
C 0.39 0.99 -0.80
C -1.00 0.43 1.17
H -2.73 -3.21 2.22
C -0.90 -3.50 0.92
F -2.78 -2.01 0.61
C 0.06 -2.31 1.16
H 1.05 -2.55 1.56
C -2.03 -2.69 1.56
H -1.07 -3.79 -0.12
O -0.40 0.97 -1.73
H -0.64 -4.38 1.51
N 1.44 1.86 -0.77
N 1.79 4.10 -3.44
C 0.19 -1.38 -0.05
C 1.04 3.10 -2.92
H 0.15 2.70 -3.37
H 1.06 -1.66 -0.64
N 2.84 4.40 -2.66
H -1.86 -0.13 2.95

Frequencies (harmonic, cm-1): 5, 48, 54, 82, 112, 150, 174, 180, 231, 253, 320, 346, 369, 369, 396, 437, 464, 500, 517, 584, 626, 682, 708, 725, 732, 743, 754, 797, 823, 833, 851, 899, 925, 940, 967, 986, 997, 1016, 1039, 1045, 1054, 1067, 1102, 1117, 1134, 1157, 1170, 1182, 1202, 1216, 1231, 1268, 1274, 1278, 1287, 1299, 1312, 1325, 1332, 1356, 1364, 1378, 1386, 1409, 1430, 1473, 1483, 1493, 1500, 1524, 1575, 1635, 1743, 3024, 3036, 3042, 3046, 3072, 3080, 3080, 3095, 3105, 3140, 3327, 3553, 3647, 3670
Zero-point energy: 666.0 kJ/mol
Entropy at 298.15 K (vibrations below 60 cm^-1 counted as 60): 504.4 J/(mol K)
Rotational constants (GHz): 1.551, 0.190, 0.187

O=C(Nc1cc(C(=O)C2CCCCC2)ccn1)c1ccnnc1, C17H18N4O2:

41
O=C(Nc1cc(C(=O)C2CCCCC2)ccn1)c1ccnnc1
H 2.62 -1.43 0.79
H 0.94 -3.31 -0.92
H 4.09 -0.87 -1.30
C 3.65 -2.82 -0.50
C 3.84 -1.87 -1.67
H -4.06 3.97 4.80
N -2.09 4.46 4.98
H 2.28 -3.11 1.16
C -1.61 2.83 2.80
O 0.02 -1.85 -3.59
H -3.10 2.13 0.88
N -3.29 0.86 -1.05
H 2.72 -1.10 -3.37
H 2.37 -2.77 -2.97
C -3.08 3.81 4.37
N -2.20 1.70 0.75
C 0.12 -1.28 -2.52
C 1.39 -1.36 -1.69
C 1.18 -2.32 -0.52
C -0.98 0.24 -0.82
C -1.06 -0.52 -1.98
C -2.27 -0.58 -2.67
C -3.35 0.13 -2.17
N -0.84 4.32 4.53
H -3.75 2.47 2.84
H 0.33 -2.01 0.09
H 3.49 -3.83 -0.87
H 4.54 -2.84 0.13
C -1.20 1.97 1.64
C 2.44 -2.41 0.34
H 0.42 3.44 3.17
O -0.06 1.57 1.55
H 1.59 -0.36 -1.28
H 4.69 -2.19 -2.28
C -2.90 2.98 3.27
H -4.30 0.11 -2.67
C -0.61 3.53 3.48
H -0.08 0.34 -0.24
C 2.58 -1.79 -2.53
H -2.34 -1.16 -3.57
C -2.13 0.91 -0.40

Frequencies (harmonic, cm-1): 17, 25, 33, 40, 51, 77, 87, 115, 136, 163, 189, 225, 249, 255, 267, 284, 304, 361, 369, 372, 403, 419, 438, 449, 474, 500, 527, 554, 603, 622, 669, 683, 725, 731, 739, 760, 771, 797, 803, 825, 867, 874, 878, 906, 909, 910, 931, 943, 950, 972, 993, 1001, 1004, 1007, 1019, 1053, 1063, 1067, 1076, 1097, 1113, 1122, 1124, 1155, 1163, 1171, 1197, 1226, 1259, 1266, 1290, 1295, 1300, 1302, 1309, 1324, 1327, 1351, 1370, 1376, 1389, 1389, 1392, 1417, 1446, 1474, 1488, 1492, 1493, 1495, 1499, 1512, 1566, 1594, 1614, 1631, 1651, 1742, 1744, 3017, 3018, 3021, 3025, 3029, 3045, 3078, 3079, 3082, 3085, 3093, 3184, 3188, 3203, 3212, 3225, 3263, 3621
Zero-point energy: 874.2 kJ/mol
Entropy at 298.15 K (vibrations below 60 cm^-1 counted as 60): 606.2 J/(mol K)
Rotational constants (GHz): 0.417, 0.125, 0.100

O=C(Nc1cc(C(F)(F)F)[nH]n1)N[C@H]1CC[C@H]2OCCC[C@@H]21, C13H17F3N4O2:

39
O=C(Nc1cc(C(F)(F)F)[nH]n1)N[C@H]1CC[C@H]2OCCC[C@@H]21
O 0.05 4.03 1.58
C -0.14 -4.39 -0.93
C 1.66 2.49 2.60
H -1.83 1.44 -1.24
C 1.27 3.93 2.31
H -0.71 -0.54 -0.88
H 1.01 3.76 -0.21
C -0.08 -2.98 -1.00
C 1.28 -0.86 -1.14
C -1.09 3.35 -0.49
H -0.38 1.45 1.16
H 1.94 0.61 1.53
H 1.11 4.49 3.23
H 0.66 -5.10 -1.01
H -0.88 2.31 -2.43
O 2.42 -0.44 -1.24
H 2.58 2.01 0.69
C -0.96 2.08 -1.37
N -1.28 -2.43 -0.87
N 0.19 -0.09 -1.00
H 2.06 4.43 1.74
H -1.19 4.26 -1.07
F -1.52 -6.95 -1.10
N -2.12 -3.47 -0.70
C -2.18 -5.94 -0.54
F -2.34 -6.23 0.76
H 1.93 -2.75 -1.28
C 1.75 1.66 1.31
C -1.47 -4.65 -0.74
F -3.41 -5.90 -1.07
N 1.07 -2.24 -1.19
C 0.30 1.34 -0.86
C 0.17 3.33 0.36
H -3.11 -3.31 -0.62
H 1.18 1.64 -1.44
H 2.62 2.49 3.13
H 0.92 2.05 3.27
C 0.45 1.85 0.56
H -1.95 3.28 0.18

Frequencies (harmonic, cm-1): 11, 12, 32, 41, 53, 83, 90, 116, 128, 134, 185, 203, 256, 260, 298, 307, 328, 334, 385, 410, 419, 442, 459, 481, 481, 493, 508, 530, 562, 564, 573, 595, 616, 696, 717, 728, 754, 768, 784, 801, 839, 853, 869, 900, 926, 945, 968, 986, 1002, 1003, 1039, 1043, 1069, 1091, 1114, 1124, 1131, 1148, 1182, 1183, 1191, 1199, 1201, 1222, 1230, 1238, 1240, 1264, 1284, 1295, 1305, 1316, 1328, 1333, 1335, 1346, 1372, 1379, 1394, 1398, 1403, 1423, 1437, 1474, 1483, 1492, 1495, 1507, 1517, 1542, 1584, 1602, 1643, 1762, 2935, 2982, 2993, 3033, 3036, 3051, 3070, 3075, 3083, 3091, 3107, 3110, 3127, 3278, 3549, 3655, 3686
Zero-point energy: 820.3 kJ/mol
Entropy at 298.15 K (vibrations below 60 cm^-1 counted as 60): 605.9 J/(mol K)
Rotational constants (GHz): 0.645, 0.099, 0.097